# Calculated tautomeric equilibria (isolated molecules, 298.15 K, from a machine-learned potential, ±3 kJ/mol)

{"tautomer_a": "CS(=O)(=O)c1cc(=S)cc([N+](=O)[O-])[nH]1", "tautomer_b": "CS(=O)(=O)c1cc(S)cc([N+](=O)[O-])n1", "delta_h_a_to_b_kj_per_mol": -37, "delta_g_a_to_b_kj_per_mol": -38, "b_at_equilibrium": ">99"}
{"tautomer_a": "CS(=O)(=O)C1=CC(=S)CC([N+](=O)[O-])=N1", "tautomer_b": "CS(=O)(=O)c1cc(S)cc([N+](=O)[O-])n1", "delta_h_a_to_b_kj_per_mol": -121, "delta_g_a_to_b_kj_per_mol": -119, "b_at_equilibrium": ">99"}
{"tautomer_a": "CC(C)(C)c1cccc(C(O)=NCCO)c1", "tautomer_b": "CC(C)(C)c1cccc(C(=O)NCCO)c1", "delta_h_a_to_b_kj_per_mol": -53, "delta_g_a_to_b_kj_per_mol": -53, "b_at_equilibrium": ">99"}